# Isomers (calculated, isolated molecules, 298.15 K)

## C7H10O3 (±1.9 kJ/mol)

isomer,ΔH relative to the lowest isomer listed (kJ/mol)
O=CC[C@H](C=O)C[C@@H]1CO1,149
C=CC[C@H](C=O)CC(=O)O,0
C#C[C@H](CO)CCC(=O)O,87
C#CCC[C@H](CO)C(=O)O,91
CC(=O)C[C@H](C=O)C(C)=O,0
C=C[C@H](C=O)CCC(=O)O,0
C#CC[C@H](CO)C(=O)OC,136
OCC(CO)c1ccco1,65
CC(=O)C[C@H](C=O)CC=O,25
C#CC[C@H](CO)CC(=O)O,92
CC#C[C@H](CO)CC(=O)O,77
C#C[C@H](CO)CC(=O)OC,137

## C18H19N3 (±1.3 kJ/mol)

isomer,ΔH relative to the lowest isomer listed (kJ/mol)
C=CC1(/N=C\[C@H]2CCCc3ccc4ncncc4c32)CC1,22
C=CC1(/N=C/[C@H]2CCCc3ccc4ncncc4c32)CC1,0

## C5H5F5O (±0.9 kJ/mol)

isomer,ΔH relative to the lowest isomer listed (kJ/mol)
FC(F)[C@H]1C[C@H]1OC(F)(F)F,6
FC(F)[C@H]1C[C@@H]1OC(F)(F)F,0

## C8H16FNS (±0.9 kJ/mol)

isomer,ΔH relative to the lowest isomer listed (kJ/mol)
CN(C)[C@H]1S[C@@]1(F)C(C)(C)C,13
CN(C)[C@H]1S[C@]1(F)C(C)(C)C,0

## C16H30N4OS (±1.3 kJ/mol)

isomer,ΔH relative to the lowest isomer listed (kJ/mol)
N[C@]12CS[C@H](CCC[C@H]3CC[C@@H]4NCN[C@@]4(NO)C3)C[C@H]1C2,0
N[C@]12CS[C@H](CCC[C@H]3CC[C@H]4NCN[C@]4(NO)C3)C[C@H]1C2,12
N[C@]12CS[C@H](CCC[C@H]3CC[C@@H]4NCN[C@]4(NO)C3)C[C@@H]1C2,75
N[C@]12CS[C@H](CCC[C@@H]3CC[C@H]4NCN[C@@]4(NO)C3)C[C@@H]1C2,74

## C5H9BrOSi (±0.8 kJ/mol)

isomer,ΔH relative to the lowest isomer listed (kJ/mol)
C=CO[C@H](Br)/C=C/[SiH3],0
C=CO[C@H](Br)/C=C\[SiH3],4